# Bond strengths of CCCC(N)(O)c1ccc(C)cc1 (computed, isolated molecules, 298.15 K, from a machine-learned potential, ±2 kJ/mol)

bond: radicals formed | bond dissociation enthalpy (kJ/mol)
C-H: CCCC(N)(O)c1[c]cc(C)cc1 + hydrogen atom ([H]) | 470.7
C-H: CCCC(N)(O)c1c[c]c(C)cc1 + hydrogen atom ([H]) | 469.9
O-H: CCCC(N)([O])c1ccc(C)cc1 + hydrogen atom ([H]) | 439.4
C-C: CCCC(N)(O)c1cc[c]cc1 + methyl radical ([CH3]) | 432.4
N-H: CCCC([NH])(O)c1ccc(C)cc1 + hydrogen atom ([H]) | 428.1
C-H: [CH2]CCC(N)(O)c1ccc(C)cc1 + hydrogen atom ([H]) | 424.0
C-H: CC[CH]C(N)(O)c1ccc(C)cc1 + hydrogen atom ([H]) | 417.4
C-C: CCC[C](N)O + Cc1cc[c]cc1 | 414.7
C-H: C[CH]CC(N)(O)c1ccc(C)cc1 + hydrogen atom ([H]) | 411.9
C-C: ethyl radical ([CH2]C) + [CH2]C(N)(O)c1ccc(C)cc1 | 377.0
C-C: methyl radical ([CH3]) + [CH2]CC(N)(O)c1ccc(C)cc1 | 375.6
C-H: [CH2]c1ccc(C(N)(O)CCC)cc1 + hydrogen atom ([H]) | 374.1
C-O: CCC[C](N)c1ccc(C)cc1 + hydroxyl radical ([OH]) | 352.3
C-N: CCC[C](O)c1ccc(C)cc1 + amino radical ([NH2]) | 324.3
C-C: [CH2]CC + Cc1ccc([C](N)O)cc1 | 312.9